Bonds broken and formed (calculated, gas phase, 298.15 K, bond dissociation enthalpies in kcal/mol, ±0.4 kcal/mol):

CC#CC1=CC1 + N -> CC#CC1=CC1N + [H][H]: ΔH 13.7 kcal/mol
  broken: C-H in CC#CC1=CC1 99.3, N-H in N 107.2
  formed: C-N in CC#CC1=CC1N 88.7, H-H in [H][H] 104.1